# Electron affinities of radicals (calculated, isolated molecules, 298.15 K, machine-learned potential, ±2 kJ/mol)

radical: anion, electron affinity (kJ/mol)
Cc1cccc(OCC[NH])c1: Cc1cccc(OCC[NH-])c1, 101
Cc1cccc(O[CH]C(=O)O)c1: Cc1cccc(O[CH-]C(=O)O)c1, 175
Cc1cccc(OCC[O])c1: Cc1cccc(OCC[O-])c1, 208
Cc1cccc(OCC([O])=O)c1: Cc1cccc(OCC(=O)[O-])c1, 371